**Proton affinities (computed, gas phase, 298.15 K, from a machine-learned potential, ±2 kJ/mol)**

C#CC1CCC(O)(OCC)CNC1

ion formed,atom,proton affinity (kJ/mol)
C#CC1CCC(O)(OCC)C[NH2+]C1,N,958.2

C=CC1(C(C)C)CCCCO1

ion formed,atom,proton affinity (kJ/mol)
C=CC1(C(C)C)CCCC[OH+]1,O,860.4

CS(=O)(=O)c1cccc(OCc2ccccc2)c1

ion formed,atom,proton affinity (kJ/mol)
CS(=O)(=[OH+])c1cccc(OCc2ccccc2)c1,O,844.6
CS(=O)(=O)c1cccc([OH+]Cc2ccccc2)c1,O,792.1

CC(=O)NC1CCCC(O)N1

ion formed,atom,proton affinity (kJ/mol)
CC(=O)NC1CCCC(O)[NH2+]1,N,964.5
CC(=[OH+])NC1CCCC(O)N1,O,945.5

Cc1cnccc1C(N)=O

ion formed,atom,proton affinity (kJ/mol)
Cc1c[nH+]ccc1C(N)=O,N,933.1
Cc1cnccc1C(N)=[OH+],O,864.2

CCN(C=O)CC(=O)OC

ion formed,atom,proton affinity (kJ/mol)
CCN(C=[OH+])CC(=O)OC,O,906.9

NC(=O)CC=CBr

ion formed,atom,proton affinity (kJ/mol)
NC(=[OH+])CC=CBr,O,883.5

O=[N+]([O-])c1cc2ccc(S)cc2o1

ion formed,atom,proton affinity (kJ/mol)
O=[N+]([O-])c1cc2ccc([SH2+])cc2o1,S,762.2